## Bond strengths (calculated, isolated molecules, 298.15 K, ±1.9 kJ/mol)

### CN(C)CC[N+](=O)[O-]

| bond | radicals formed | bond dissociation enthalpy (kJ/mol) |
| --- | --- | --- |
| C-H | CN(C)C[CH][N+](=O)[O-] + [H] | 414.6 |
| C-H | [CH2]N(C)CC[N+](=O)[O-] + [H] | 390.3 |
| C-H | CN(C)[CH]C[N+](=O)[O-] + [H] | 374.1 |
| C-C | [CH2]N(C)C + [CH2][N+](=O)[O-] | 344.2 |
| C-N | C[N]C + [CH2]C[N+](=O)[O-] | 337.0 |
| C-N | [CH3] + C[N]CC[N+](=O)[O-] | 328.1 |
| C-N | [CH2]CN(C)C + O=[N+][O-] | 257.9 |

### COC(=O)CCCF

| bond | radicals formed | bond dissociation enthalpy (kJ/mol) |
| --- | --- | --- |
| C-F | [CH2]CCC(=O)OC + [F] | 477.3 |
| C-H | COC(=O)C[CH]CF + [H] | 422.3 |
| C-O | C[O] + O=[C]CCCF | 421.8 |
| C-H | COC(=O)CC[CH]F + [H] | 418.5 |
| C-H | [CH2]OC(=O)CCCF + [H] | 416.2 |
| C-H | COC(=O)[CH]CCF + [H] | 397.6 |
| C-C | CO[C]=O + [CH2]CCF | 395.9 |
| C-C | [CH2]CC(=O)OC + [CH2]F | 388.1 |
| C-O | [CH3] + [O]C(=O)CCCF | 369.6 |
| C-C | [CH2]C(=O)OC + [CH2]CF | 366.7 |

### COC(=O)CCCN

| bond | radicals formed | bond dissociation enthalpy (kJ/mol) |
| --- | --- | --- |
| C-O | C[O] + NCCC[C]=O | 420.6 |
| C-H | COC(=O)C[CH]CN + [H] | 420.1 |
| N-H | COC(=O)CCC[NH] + [H] | 416.2 |
| C-H | [CH2]OC(=O)CCCN + [H] | 415.4 |
| C-C | CO[C]=O + [CH2]CCN | 396.8 |
| C-H | COC(=O)[CH]CCN + [H] | 395.7 |
| C-H | COC(=O)CC[CH]N + [H] | 383.2 |
| C-O | [CH3] + NCCCC([O])=O | 365.5 |
| C-C | [CH2]C(=O)OC + [CH2]CN | 364.6 |
| C-N | [CH2]CCC(=O)OC + [NH2] | 362.9 |
| C-C | [CH2]CC(=O)OC + [CH2]N | 347.9 |

### COC(=O)CCON=O

| bond | radicals formed | bond dissociation enthalpy (kJ/mol) |
| --- | --- | --- |
| C-O | C[O] + O=[C]CCON=O | 423.8 |
| C-H | [CH2]OC(=O)CCON=O + [H] | 417.2 |
| C-H | COC(=O)C[CH]ON=O + [H] | 408.0 |
| C-H | COC(=O)[CH]CON=O + [H] | 402.3 |
| C-C | CO[C]=O + [CH2]CON=O | 394.4 |
| C-O | [CH3] + [O]C(=O)CCON=O | 371.7 |
| C-C | [CH2]C(=O)OC + [CH2]ON=O | 351.7 |
| C-O | [CH2]CC(=O)OC + [O]N=O | 250.1 |
| N-O | COC(=O)CC[O] + [N]=O | 174.8 |

### COC(=O)CCS(C)=O

| bond | radicals formed | bond dissociation enthalpy (kJ/mol) |
| --- | --- | --- |
| C-O | C[O] + CS(=O)CC[C]=O | 422.7 |
| C-H | [CH2]S(=O)CCC(=O)OC + [H] | 420.9 |
| C-H | [CH2]OC(=O)CCS(C)=O + [H] | 416.9 |
| C-H | COC(=O)C[CH]S(C)=O + [H] | 415.1 |
| C-H | COC(=O)[CH]CS(C)=O + [H] | 393.1 |
| C-C | CO[C]=O + [CH2]CS(C)=O | 387.2 |
| C-O | [CH3] + CS(=O)CCC([O])=O | 370.9 |
| C-C | [CH2]C(=O)OC + [CH2]S(C)=O | 361.8 |
| C-S | [CH2]CC(=O)OC + C[S]=O | 228.1 |
| C-S | COC(=O)CC[S]=O + [CH3] | 227.7 |

### COC(=O)CC[SiH3]

| bond | radicals formed | bond dissociation enthalpy (kJ/mol) |
| --- | --- | --- |
| C-O | C[O] + O=[C]CC[SiH3] | 418.7 |
| C-H | [CH2]OC(=O)CC[SiH3] + [H] | 415.8 |
| C-H | COC(=O)C[CH][SiH3] + [H] | 405.7 |
| Si-H | COC(=O)CC[SiH2] + [H] | 387.9 |
| C-C | CO[C]=O + [CH2]C[SiH3] | 382.5 |
| C-H | COC(=O)[CH]C[SiH3] + [H] | 380.1 |
| C-O | [CH3] + [O]C(=O)CC[SiH3] | 366.8 |
| C-Si | [CH2]CC(=O)OC + [SiH3] | 358.4 |
| C-C | [CH2]C(=O)OC + [CH2][SiH3] | 347.5 |

### COCCBr

| bond | radicals formed | bond dissociation enthalpy (kJ/mol) |
| --- | --- | --- |
| C-H | COC[CH]Br + [H] | 417.6 |
| C-H | [CH2]OCCBr + [H] | 404.8 |
| C-H | CO[CH]CBr + [H] | 378.4 |
| C-C | [CH2]OC + [CH2]Br | 361.2 |
| C-O | [CH3] + [O]CCBr | 350.5 |
| C-O | C[O] + [CH2]CBr | 347.6 |
| C-Br | [CH2]COC + [Br] | 297.8 |

### COCCC#N

| bond | radicals formed | bond dissociation enthalpy (kJ/mol) |
| --- | --- | --- |
| C-C | [CH2]COC + [C]#N | 507.6 |
| C-H | [CH2]OCCC#N + [H] | 406.1 |
| C-H | CO[CH]CC#N + [H] | 401.3 |
| C-H | COC[CH]C#N + [H] | 394.4 |
| C-O | C[O] + [CH2]CC#N | 362.7 |
| C-O | [CH3] + N#CCC[O] | 353.9 |
| C-C | [CH2]OC + [CH2]C#N | 335.0 |